Relaxed molecules, computed positions (Å). Atoms in the order of the SMILES, hydrogens last

atom x y z
C1 0.731 -1.087 2.170
C2 0.911 -0.436 0.828
O3 1.801 -0.751 0.068
C4 -0.081 0.652 0.442
C5 -1.527 0.156 0.608
O6 -1.738 -1.159 0.156
C7 0.271 1.243 -0.920
C8 0.300 0.264 -2.062
O9 -0.444 -0.677 -2.215
O10 1.219 0.592 -2.978
H11 1.618 -1.662 2.416
H12 0.534 -0.344 2.944
H13 -0.132 -1.749 2.112
H14 0.046 1.460 1.171
H15 -2.199 0.865 0.112
H16 -1.782 0.155 1.666
H17 -1.454 -1.189 -0.769
H18 -0.467 2.004 -1.186
H19 1.242 1.731 -0.880
H20 1.150 -0.065 -3.682

Bonds of each atom but hydrogen, with their lengths:
C1: C2 1.502, H11 1.085, H12 1.091, H13 1.089
C2: C1 1.502, O3 1.212, C4 1.522
O3: C2 1.212
C4: C2 1.522, C5 1.538, C7 1.526, H14 1.096
C5: C4 1.538, O6 1.406, H15 1.096, H16 1.088
O6: C5 1.406, H17 0.968
C7: C4 1.526, C8 1.504, H18 1.093, H19 1.087
C8: C7 1.504, O9 1.209, O10 1.338
O9: C8 1.209
O10: C8 1.338, H20 0.965

Double bonds: C2=O3, C8=O9

SMILES: CC(=O)[C@H](CO)CC(=O)O

atom x y z
C1 1.650 2.834 0.146
O2 1.371 1.459 0.434
C3 0.573 0.878 -0.456
O4 0.093 1.404 -1.426
O5 0.397 -0.394 -0.088
C6 -0.481 -1.125 -0.961
S7 -0.613 -2.805 -0.400
C8 -1.522 -2.522 1.128
H9 2.179 2.921 -0.800
H10 2.269 3.178 0.964
H11 0.727 3.404 0.095
H12 -0.073 -1.141 -1.969
H13 -1.454 -0.636 -0.975
H14 -2.470 -2.028 0.924
H15 -0.929 -1.930 1.820
H16 -1.717 -3.498 1.565

Bonds of each atom but hydrogen, with their lengths:
C1: O2 1.432, H9 1.087, H10 1.082, H11 1.086
O2: C1 1.432, C3 1.329
C3: O2 1.329, O4 1.203, O5 1.336
O4: C3 1.203
O5: C3 1.336, C6 1.438
C6: O5 1.438, S7 1.776, H12 1.088, H13 1.089
S7: C6 1.776, C8 1.800
C8: S7 1.800, H14 1.088, H15 1.087, H16 1.087

Double bond: C3=O4

SMILES: COC(=O)OCSC

atom x y z
O1 0.328 0.883 1.893
C2 -0.045 -0.113 2.450
C3 -0.635 -1.324 1.849
C4 -0.821 -1.570 0.543
C5 -0.440 -0.799 -0.650
C6 -1.325 -0.814 -1.734
C7 -1.036 -0.132 -2.905
C8 0.173 0.540 -2.988
N9 0.498 1.260 -4.225
O10 -0.331 1.244 -5.124
O11 1.576 1.832 -4.281
C12 1.090 0.547 -1.948
C13 0.776 -0.123 -0.776
O14 -0.011 -0.266 3.808
C15 0.565 0.795 4.516
F16 1.921 0.645 4.523
H17 -0.991 -2.050 2.565
H18 -1.360 -2.484 0.318
H19 -2.256 -1.358 -1.652
H20 -1.714 -0.123 -3.742
H21 2.025 1.071 -2.065
H22 1.481 -0.121 0.040
H23 0.202 0.715 5.535
H24 0.330 1.746 4.047

Bonds of each atom but hydrogen, with their lengths:
O1: C2 1.201
C2: O1 1.201, C3 1.475, O14 1.367
C3: C2 1.475, C4 1.342, H17 1.080
C4: C3 1.342, C5 1.471, H18 1.085
C5: C4 1.471, C6 1.399, C13 1.397
C6: C5 1.399, C7 1.386, H19 1.081
C7: C6 1.386, C8 1.386, H20 1.077
C8: C7 1.386, N9 1.468, C12 1.387
N9: C8 1.468, O10 1.223, O11 1.222
O10: N9 1.223
O11: N9 1.222
C12: C8 1.387, C13 1.386, H21 1.078
C13: C5 1.397, C12 1.386, H22 1.078
O14: C2 1.367, C15 1.400
C15: O14 1.400, F16 1.364, H23 1.085, H24 1.086
F16: C15 1.364

Double bonds: O1=C2, C3=C4, N9=O10
Aromatic bonds: C5:C6, C5:C13, C6:C7, C7:C8, C8:C12, C12:C13

SMILES: O=C(/C=C\c1ccc([N+](=O)[O-])cc1)OCF

atom x y z
C1 -1.525 -3.470 4.670
C2 -1.802 -2.915 3.349
C3 -2.031 -2.458 2.253
N4 -2.433 -1.979 1.060
C5 -1.571 -1.480 0.240
C6 -0.143 -1.364 0.470
C7 0.736 -0.845 -0.403
C8 0.447 -0.287 -1.762
C9 0.774 1.188 -1.837
C10 1.692 1.674 -2.764
C11 1.979 3.034 -2.832
C12 1.350 3.924 -1.969
C13 0.434 3.446 -1.038
C14 0.151 2.088 -0.971
H15 -0.721 -2.928 5.164
H16 -1.225 -4.514 4.587
H17 -2.410 -3.425 5.304
H18 -1.983 -1.116 -0.694
H19 0.211 -1.724 1.428
H20 1.778 -0.796 -0.100
H21 1.054 -0.818 -2.498
H22 -0.594 -0.445 -2.040
H23 2.182 0.986 -3.439
H24 2.694 3.396 -3.558
H25 1.572 4.980 -2.022
H26 -0.060 4.131 -0.363
H27 -0.556 1.719 -0.238

Bonds of each atom but hydrogen, with their lengths:
C1: C2 1.459, H15 1.088, H16 1.089, H17 1.090
C2: C1 1.459, C3 1.209
C3: C2 1.209, N4 1.347
N4: C3 1.347, C5 1.290
C5: N4 1.290, C6 1.451, H18 1.084
C6: C5 1.451, C7 1.343, H19 1.083
C7: C6 1.343, C8 1.497, H20 1.086
C8: C7 1.497, C9 1.513, H21 1.092, H22 1.089
C9: C8 1.513, C10 1.392, C14 1.396
C10: C9 1.392, C11 1.392, H23 1.081
C11: C10 1.392, C12 1.390, H24 1.081
C12: C11 1.390, C13 1.391, H25 1.080
C13: C12 1.391, C14 1.389, H26 1.081
C14: C9 1.396, C13 1.389, H27 1.083

Double bonds: N4=C5, C6=C7
Triple bond: C2#C3
Aromatic bonds: C9:C10, C9:C14, C10:C11, C11:C12, C12:C13, C13:C14

SMILES: CC#C/N=C\C=C/Cc1ccccc1

atom x y z
C1 3.880 -1.991 -0.152
C2 2.367 -1.920 -0.011
C3 1.831 -0.497 -0.051
N4 2.367 0.272 1.067
C5 0.313 -0.517 -0.091
O6 -0.132 0.826 -0.178
C7 -1.474 1.049 -0.178
C8 -2.435 0.044 -0.094
C9 -3.786 0.390 -0.100
C10 -4.183 1.715 -0.188
C11 -3.212 2.712 -0.272
C12 -1.867 2.385 -0.268
H13 4.198 -1.554 -1.098
H14 4.369 -1.438 0.648
H15 4.227 -3.023 -0.125
H16 2.059 -2.382 0.932
H17 1.893 -2.498 -0.807
H18 2.178 -0.014 -0.968
H19 1.951 1.195 1.067
H20 2.095 -0.166 1.940
H21 -0.045 -1.084 -0.956
H22 -0.078 -0.983 0.821
H23 -2.151 -0.994 -0.027
H24 -4.528 -0.394 -0.035
H25 -5.232 1.973 -0.193
H26 -3.506 3.750 -0.343
H27 -1.103 3.146 -0.333

Bonds of each atom but hydrogen, with their lengths:
C1: C2 1.521, H13 1.089, H14 1.089, H15 1.089
C2: C1 1.521, C3 1.521, H16 1.094, H17 1.092
C3: C2 1.521, N4 1.459, C5 1.519, H18 1.093
N4: C3 1.459, H19 1.012, H20 1.014
C5: C3 1.519, O6 1.417, H21 1.094, H22 1.096
O6: C5 1.417, C7 1.360
C7: O6 1.360, C8 1.393, C12 1.396
C8: C7 1.393, C9 1.395, H23 1.078
C9: C8 1.395, C10 1.386, H24 1.081
C10: C9 1.386, C11 1.394, H25 1.080
C11: C10 1.394, C12 1.384, H26 1.081
C12: C7 1.396, C11 1.384, H27 1.080

Aromatic bonds: C7:C8, C7:C12, C8:C9, C9:C10, C10:C11, C11:C12

SMILES: CC[C@H](N)COc1ccccc1

atom x y z
C1 0.145 2.766 -2.299
C2 -0.771 2.955 -1.097
C3 -0.529 1.915 -0.016
C4 -0.979 0.534 -0.415
O5 -1.732 0.287 -1.323
N6 -0.508 -0.482 0.461
C7 0.121 -1.443 -0.074
C8 0.629 -2.605 0.722
O9 1.237 -3.504 0.193
O10 0.342 -2.531 2.015
C11 0.806 -3.651 2.781
H12 -0.013 1.791 -2.759
H13 -0.041 3.525 -3.057
H14 1.192 2.839 -2.003
H15 -1.813 2.901 -1.412
H16 -0.615 3.946 -0.668
H17 0.525 1.866 0.268
H18 -1.073 2.152 0.902
H19 0.334 -1.510 -1.141
H20 0.505 -3.448 3.801
H21 1.887 -3.736 2.704
H22 0.349 -4.567 2.416

Bonds of each atom but hydrogen, with their lengths:
C1: C2 1.523, H12 1.090, H13 1.089, H14 1.090
C2: C1 1.523, C3 1.519, H15 1.090, H16 1.091
C3: C2 1.519, C4 1.506, H17 1.093, H18 1.093
C4: C3 1.506, O5 1.205, N6 1.422
O5: C4 1.205
N6: C4 1.422, C7 1.267
C7: N6 1.267, C8 1.497, H19 1.090
C8: C7 1.497, O9 1.207, O10 1.327
O9: C8 1.207
O10: C8 1.327, C11 1.434
C11: O10 1.434, H20 1.083, H21 1.087, H22 1.087

Double bonds: C4=O5, N6=C7, C8=O9

SMILES: CCCC(=O)/N=C/C(=O)OC